**Computed geometry of C=CCO/C=C\c1ccncc1, C10H11NO (gas phase, Å, at the energy minimum)**

23
C10H11NO
C 0.6706 -2.0106 2.3926
C -0.3513 -1.5004 3.0744
C -1.1999 -0.3593 2.6077
O -0.8423 0.1098 1.3165
C -1.3111 -0.6430 0.2944
C -0.9552 -0.4706 -0.9861
C -0.0051 0.4828 -1.5475
C 0.7214 1.4175 -0.8011
C 1.6016 2.2675 -1.4569
N 1.8146 2.2679 -2.7758
C 1.1182 1.3746 -3.4846
C 0.2174 0.4798 -2.9284
H 1.2430 -2.8342 2.7918
H 0.9563 -1.6179 1.4272
H -0.6205 -1.9066 4.0428
H -1.0874 0.4950 3.2742
H -2.2571 -0.6433 2.6154
H -2.0244 -1.4117 0.5700
H -1.4417 -1.1336 -1.6885
H 0.6038 1.4836 0.2678
H 2.1685 2.9935 -0.8880
H 1.2917 1.3766 -4.5532
H -0.3112 -0.2174 -3.5645

Rotational constants (GHz): 2.324, 0.449, 0.423